Conformers of NC(=O)[C@@]1(B(O)O)CC[C@@H](C=O)[C@@H]1CSc1ncnc2nnsc12 (calculated, isolated molecules, atoms numbered as in the SMILES, hydrogens last, ±0.1 kcal/mol):

conformer  shape                                                                                                                                                      ΔE (kcal/mol)
1          H25-N1-C2-O3 2°; N1-C2-C4-B5 133°; C2-C4-B5-O6 31°; C4-B5-O6-H27 -5°; C4-B5-O7-H28 -176°; hydrogen bond N1-H···N17 2.10 Å; hydrogen bond O6-H···O3 1.81 Å  0.00
2          H25-N1-C2-O3 165°; N1-C2-C4-B5 70°; C2-C4-B5-O6 115°; C4-B5-O6-H27 -2°; C4-B5-O7-H28 178°                                                                  9.52
3          H25-N1-C2-O3 14°; N1-C2-C4-B5 70°; C2-C4-B5-O6 5°; C4-B5-O6-H27 174°; C4-B5-O7-H28 -176°                                                                   13.94
4          H25-N1-C2-O3 171°; N1-C2-C4-B5 173°; C2-C4-B5-O6 102°; C4-B5-O6-H27 -175°; C4-B5-O7-H28 175°                                                               17.44